Calculated geometry (gas phase, Å, at the energy minimum):

C#Cn1cc2c(n1)[C@@H](C(C)(C)C)CC2, C12H16N2

Rotational constants (GHz): 1.253, 0.480, 0.380

30
C#Cn1cc2c(n1)[C@@H](C(C)(C)C)CC2 C12H16N2
C 2.511 0.130 0.127
H -3.090 -1.495 0.063
H 3.313 0.341 0.836
H 2.924 -0.484 -0.675
H -3.380 1.486 -1.700
C -0.916 -1.776 0.294
H 2.722 -1.739 2.067
H -1.100 -1.553 1.346
C -0.488 0.294 -0.740
H 1.116 -2.456 1.945
C 1.887 -1.922 1.389
H -2.276 -2.013 -1.408
C -1.403 3.333 -1.942
C 0.262 -0.892 -0.205
N -0.147 1.516 -1.100
H 0.041 -0.210 2.524
C -1.861 0.024 -0.907
C 1.365 -0.600 0.830
C -2.393 1.176 -1.408
H 0.744 -1.399 -1.050
H -0.691 -2.838 0.218
C 0.850 0.273 1.973
H 2.242 -2.571 0.587
H -1.550 5.469 -2.676
C -2.177 -1.386 -0.520
H 0.489 1.232 1.602
H 2.171 1.071 -0.302
N -1.338 2.056 -1.512
H 1.659 0.465 2.679
C -1.487 4.467 -2.333

C#Cn1ccc(Cl)c1B(O)O, C6H5BClNO2

Rotational constants (GHz): 1.409, 0.834, 0.524

16
C#Cn1ccc(Cl)c1B(O)O C6H5BClNO2
H -0.150 -3.418 -2.243
B -1.388 -0.017 0.953
Cl 0.410 2.791 1.709
C 1.889 1.533 -0.244
C 0.081 -2.495 -1.775
N 0.652 -0.269 -0.664
O -1.885 0.731 1.978
H 2.458 -0.006 -1.754
C 1.805 0.399 -1.002
C 0.311 -1.449 -1.230
O -2.000 -1.123 0.439
H 2.668 2.273 -0.268
H -2.728 0.435 2.322
C -0.038 0.430 0.336
C 0.742 1.544 0.584
H -2.827 -1.359 0.860

C#Cn1ccc(S(=O)(=O)c2cnsn2)n1, C7H4N4O2S2

Rotational constants (GHz): 0.785, 0.342, 0.289

19
C#Cn1ccc(S(=O)(=O)c2cnsn2)n1 C7H4N4O2S2
C -0.467 0.441 0.695
S 0.083 -0.812 1.789
H -0.070 2.338 1.801
C -1.827 1.386 -2.269
O 0.535 -0.142 2.963
H -2.755 1.551 -4.326
C -0.969 2.365 -0.214
N 2.660 -3.064 -0.212
H -1.166 3.375 -0.524
S 3.594 -1.743 -0.057
H 0.703 -3.509 0.406
N -0.970 0.117 -0.486
C 1.506 -2.791 0.374
N 2.575 -0.784 0.760
C -2.318 1.480 -3.361
C 1.471 -1.488 0.930
C -0.433 1.832 0.926
N -1.273 1.313 -1.036
O -0.878 -1.864 1.843

C#Cn1cccc1C(C)C, C9H11N

Rotational constants (GHz): 1.682, 1.360, 0.836

21
C#Cn1cccc1C(C)C C9H11N
N -0.089 -1.095 -0.968
H -1.123 -2.541 -2.156
H -0.195 2.781 -0.133
H -0.827 2.215 1.416
C 0.931 0.123 1.791
H 1.702 0.678 2.327
H 0.053 0.045 2.432
C -0.445 0.067 -0.288
H -2.374 1.043 -0.067
H -3.286 -1.001 -1.602
C 0.566 0.844 0.491
C -1.212 -1.644 -1.572
C 1.161 -1.586 -1.078
C 2.280 -2.021 -1.172
C -2.273 -0.842 -1.276
H 1.470 0.919 -0.121
H 3.263 -2.410 -1.249
H 0.823 2.820 1.313
H 1.306 -0.881 1.598
C 0.060 2.251 0.783
C -1.791 0.234 -0.469

C#Cn1ccnc1CS[C@@H]1COCC[C@@H]2NCSC[C@@H]21, C14H19N3OS2

Rotational constants (GHz): 0.402, 0.265, 0.220

39
C#Cn1ccnc1CS[C@@H]1COCC[C@@H]2NCSC[C@@H]21 C14H19N3OS2
H 3.044 -0.700 -2.056
N 1.013 1.282 -1.963
H 1.391 -2.902 1.771
H 3.412 -0.318 0.936
H 1.082 3.354 -1.916
H 1.994 1.177 1.298
H 3.304 0.770 -1.163
C 1.257 0.057 -1.183
H -4.182 1.944 3.137
N -2.318 -1.259 -1.250
C -2.637 -0.136 -1.991
H 0.377 1.176 2.011
C -2.613 -0.966 -0.010
C 3.342 -0.955 0.049
H 2.429 2.550 -1.121
H -3.181 -1.792 1.875
C 2.776 -0.185 -1.133
C -3.877 1.465 2.240
H 0.032 1.308 -2.216
H -2.223 -2.848 0.818
H -0.536 0.344 -0.149
H 4.355 -1.275 -0.198
H 0.814 -0.753 -1.765
H -2.502 -0.112 -3.058
C 0.483 0.083 0.147
H -3.477 1.846 -1.372
H -0.013 -1.987 0.024
O 2.621 -2.127 0.381
C -3.514 0.934 1.225
S -0.893 -1.306 2.121
N -3.114 0.316 0.092
S 0.527 2.810 0.319
C 1.631 -1.922 1.364
C 0.928 1.210 1.071
C -2.354 -1.827 1.167
C 0.361 -1.305 0.793
C 1.354 2.509 -1.288
C -3.123 0.849 -1.188
H 2.030 -1.306 2.180

C#Cn1cnc(C(=O)Oc2ncc(C(F)(F)F)c(C)c2OC)n1, C13H9F3N4O3

Rotational constants (GHz): 0.761, 0.108, 0.104

32
C#Cn1cnc(C(=O)Oc2ncc(C(F)(F)F)c(C)c2OC)n1 C13H9F3N4O3
C -0.805 2.205 1.125
C 0.376 -3.026 -0.515
H -1.587 3.944 0.156
F 0.664 3.993 3.953
C 0.589 0.262 0.939
O -1.221 0.576 -0.588
H -0.469 1.887 -2.015
H 1.679 1.966 3.436
C -1.953 3.047 0.652
N 1.348 0.573 1.958
F -0.263 4.877 2.225
N 1.065 -4.055 -2.182
H -2.572 3.364 1.487
C 0.005 2.538 2.224
N 1.092 -2.826 -1.606
H 2.697 -4.792 -5.322
H 0.363 0.309 -1.915
O 0.916 -0.885 0.242
N -0.110 -4.289 -0.350
F -1.447 3.754 3.626
C 0.341 -4.910 -1.406
C -0.484 1.025 0.467
C 2.218 -4.572 -4.401
C 1.683 -4.312 -3.358
H -2.561 2.481 -0.046
C -0.258 3.790 3.010
O -0.762 -1.985 1.290
H 0.195 -5.942 -1.673
C -0.600 0.816 -1.855
H -1.275 0.413 -2.603
C 1.052 1.713 2.594
C 0.084 -1.939 0.451